## Conformers, calculated (isolated molecules, atoms numbered as in the SMILES, hydrogens last, machine-learned potential, ±0.004 eV)

### O=C(Cc1ccc(C(F)(F)F)cc1)O/N=C\Br

conformer: shape, relative energy (eV)
1: O1-C2-C3-C4 102°; C2-C3-C4-C5 87°; C6-C7-C8-F9 92°; O1-C2-O14-N15 -2°; C2-O14-N15-C16 -176°, 0.000
2: O1-C2-C3-C4 -104°; C2-C3-C4-C5 95°; C6-C7-C8-F9 -163°; O1-C2-O14-N15 1°; C2-O14-N15-C16 174°, 0.001
3: O1-C2-C3-C4 106°; C2-C3-C4-C5 83°; C6-C7-C8-F9 46°; O1-C2-O14-N15 -1°; C2-O14-N15-C16 -174°, 0.002
4: O1-C2-C3-C4 -96°; C2-C3-C4-C5 85°; C6-C7-C8-F9 100°; O1-C2-O14-N15 3°; C2-O14-N15-C16 178°, 0.002
5: O1-C2-C3-C4 93°; C2-C3-C4-C5 114°; C6-C7-C8-F9 125°; O1-C2-O14-N15 -3°; C2-O14-N15-C16 179°, 0.008

### O=C(Cc1ccc(C(F)(F)F)cc1)O/N=C/[SiH3]

1: O1-C2-C3-C4 103°; C2-C3-C4-C5 121°; C6-C7-C8-F9 -155°; O1-C2-O14-N15 179°; C2-O14-N15-C16 174°, 0.000
2: O1-C2-C3-C4 103°; C2-C3-C4-C5 122°; C6-C7-C8-F9 146°; O1-C2-O14-N15 179°; C2-O14-N15-C16 174°, 0.000
3: O1-C2-C3-C4 97°; C2-C3-C4-C5 108°; C6-C7-C8-F9 107°; O1-C2-O14-N15 0°; C2-O14-N15-C16 -174°, 0.024
4: O1-C2-C3-C4 85°; C2-C3-C4-C5 112°; C6-C7-C8-F9 -35°; O1-C2-O14-N15 -4°; C2-O14-N15-C16 176°, 0.024
5: O1-C2-C3-C4 86°; C2-C3-C4-C5 115°; C6-C7-C8-F9 42°; O1-C2-O14-N15 -5°; C2-O14-N15-C16 176°, 0.025

### O=C(Cc1ccc(Cl)cc1)O/N=C/C1CCC1

1: O1-C2-C3-C4 -97°; C2-C3-C4-C5 63°; O1-C2-O11-N12 -1°; C2-O11-N12-C13 166°; N12-C13-C14-C15 125°, 0.000
2: O1-C2-C3-C4 -97°; C2-C3-C4-C5 -104°; O1-C2-O11-N12 -1°; C2-O11-N12-C13 170°; N12-C13-C14-C15 108°, 0.004
3: O1-C2-C3-C4 -90°; C2-C3-C4-C5 71°; O1-C2-O11-N12 1°; C2-O11-N12-C13 176°; N12-C13-C14-C15 -5°, 0.005
4: O1-C2-C3-C4 34°; C2-C3-C4-C5 111°; O1-C2-O11-N12 2°; C2-O11-N12-C13 179°; N12-C13-C14-C15 127°, 0.014
5: O1-C2-C3-C4 1°; C2-C3-C4-C5 86°; O1-C2-O11-N12 179°; C2-O11-N12-C13 178°; N12-C13-C14-C15 3°, 0.029